**Bonds broken and formed, computed (gas phase, 298.15 K, bond dissociation enthalpies in kcal/mol, from a machine-learned potential, ±0.6 kcal/mol)**

FCC=Cc1cccc(-c2ccco2)c1 + Cl (hydrogen chloride) → Clc1ccco1 (2-chlorofuran) + FCC=Cc1ccccc1
Broken: C-C in FCC=Cc1cccc(-c2ccco2)c1 127.8, Cl-H in Cl (hydrogen chloride) 103.0
Formed: C-Cl in Clc1ccco1 (2-chlorofuran) 101.1, C-H in FCC=Cc1ccccc1 112.7
ΔH = 230.8 - 213.8 = 17.0 kcal/mol

FCC=Cc1cccc(Cc2ccccc2)c1 + O (water) → OCC=Cc1cccc(Cc2ccccc2)c1 + F (hydrogen fluoride)
Broken: C-F in FCC=Cc1cccc(Cc2ccccc2)c1 92.6, O-H in O (water) 118.6
Formed: C-O in OCC=Cc1cccc(Cc2ccccc2)c1 74.9, F-H in F (hydrogen fluoride) 136.3
ΔH = 211.2 - 211.2 = -0.0 kcal/mol